## Conformers of CC(C)c1cc(Cc2ccccc2)n[nH]1, computed (isolated molecules, atoms numbered as in the SMILES, hydrogens last, ±0.1 kcal/mol)

conformer: shape, relative energy (kcal/mol)
- 1: C1-C2-C4-C5 104°; C5-C6-C7-C8 -70°; C6-C7-C8-C9 125°, 0.00
- 2: C1-C2-C4-C5 18°; C5-C6-C7-C8 -59°; C6-C7-C8-C9 122°, 0.02
- 3: C1-C2-C4-C5 -61°; C5-C6-C7-C8 59°; C6-C7-C8-C9 -116°, 0.19
- 4: C1-C2-C4-C5 62°; C5-C6-C7-C8 67°; C6-C7-C8-C9 -104°, 0.31
- 5: C1-C2-C4-C5 -117°; C5-C6-C7-C8 59°; C6-C7-C8-C9 -108°, 0.39